**Conformers, computed (isolated molecules, atoms numbered as in the SMILES, hydrogens last, ±0.1 kcal/mol)**

CC(=O)[C@H]1C[C@H]1/C=C/c1ccc(N)cc1:

conformer: shape | ΔE (kcal/mol)
- 1: C1-C2-C4-C5 166°; C5-C6-C7-C8 -150°; C7-C8-C9-C10 -175°; C11-C12-N13-H27 27° | 0.00
- 2: C1-C2-C4-C5 168°; C5-C6-C7-C8 -150°; C7-C8-C9-C10 -179°; C11-C12-N13-H27 -27° | 0.02
- 3: C1-C2-C4-C5 166°; C5-C6-C7-C8 -150°; C7-C8-C9-C10 -172°; C11-C12-N13-H27 -155° | 0.02
- 4: C1-C2-C4-C5 165°; C5-C6-C7-C8 -148°; C7-C8-C9-C10 -168°; C11-C12-N13-H27 26° | 0.03
- 5: C1-C2-C4-C5 178°; C5-C6-C7-C8 -7°; C7-C8-C9-C10 167°; C11-C12-N13-H27 -156° | 2.40

CC(=O)[C@H]1C[C@@H]1/C=C/c1ccc(N)cc1:

- 1: C1-C2-C4-C5 155°; C5-C6-C7-C8 153°; C7-C8-C9-C10 9°; C11-C12-N13-H27 158° | 0.00
- 2: C1-C2-C4-C5 150°; C5-C6-C7-C8 21°; C7-C8-C9-C10 3°; C11-C12-N13-H27 -158° | 0.89
- 3: C1-C2-C4-C5 150°; C5-C6-C7-C8 21°; C7-C8-C9-C10 8°; C11-C12-N13-H27 27° | 0.92
- 4: C1-C2-C4-C5 149°; C5-C6-C7-C8 22°; C7-C8-C9-C10 -5°; C11-C12-N13-H27 28° | 0.98
- 5: C1-C2-C4-C5 151°; C5-C6-C7-C8 -93°; C7-C8-C9-C10 170°; C11-C12-N13-H27 157° | 1.46